**Reaction thermochemistry, calculated (isolated molecules, 298.15 K, ±2 kJ/mol)**

reaction: type | ΔH (kJ/mol) | Gibbs energy of reaction (kJ/mol)
- 2-chloromethylpyridine, ClCc1ccccn1 + hydrogen bromide, Br = BrCc1ccccn1 + hydrogen chloride, Cl: reverse of the exchange of bromine for chlorine | -11.5 | -11.2
- Clc1ccc(CBr)nc1 + hydrogen chloride, Cl = BrCc1ccccn1 + chlorine, ClCl: reverse of the chlorination of the aromatic ring | 118.1 | 116.1
- 2-aminomethylpyridine, NCc1ccccn1 + hydrogen bromide, Br = BrCc1ccccn1 + ammonia, N: reverse of the exchange of bromine for amino | -18.4 | -20.5
- O=[N+]([O-])c1nnoc1CBr + water, O = BrCc1cnno1 + nitric acid, O[N+](=O)[O-]: reverse of the nitration of the aromatic ring with nitric acid | 88.7 | 81.9
- NCc1cnno1 + hydrogen bromide, Br = BrCc1cnno1 + ammonia, N: reverse of the exchange of bromine for amino | -8.6 | -11.0
- bromomethane, CBr + Cc1cnno1 = BrCc1cnno1 + methane, C: reverse of the exchange of groups with methane | 3.9 | 9.0
- Clc1nnoc1CBr + hydrogen chloride, Cl = BrCc1cnno1 + chlorine, ClCl: reverse of the chlorination of the aromatic ring | 103.0 | 100.0
- ClCc1nc[nH]n1 + hydrogen bromide, Br = BrCc1nc[nH]n1 + hydrogen chloride, Cl: reverse of the exchange of bromine for chlorine | -11.3 | -11.1
- NCc1nc[nH]n1 + hydrogen bromide, Br = BrCc1nc[nH]n1 + ammonia, N: reverse of the exchange of bromine for amino | -13.9 | -16.2
- Clc1nc(CBr)n[nH]1 + hydrogen chloride, Cl = BrCc1nc[nH]n1 + chlorine, ClCl: reverse of the chlorination of the aromatic ring | 109.3 | 107.0